Computed conformers (isolated molecules, atoms numbered as in the SMILES, hydrogens last, machine-learned potential, ±0.4 kJ/mol)

**OCC[C@@H]1NC[C@@H](Cl)CCc2ccccc21**

conformer: shape | ΔE (kJ/mol)
- 1: H17-O1-C2-C3 -42°; O1-C2-C3-C4 71°; C2-C3-C4-N5 -64°; hydrogen bond O1-H···N5 1.97 Å | 0.0
- 2: H17-O1-C2-C3 -176°; O1-C2-C3-C4 58°; C2-C3-C4-N5 -173° | 11.3
- 3: H17-O1-C2-C3 89°; O1-C2-C3-C4 -55°; C2-C3-C4-N5 -58° | 11.9
- 4: H17-O1-C2-C3 -175°; O1-C2-C3-C4 61°; C2-C3-C4-N5 -176° | 15.6
- 5: H17-O1-C2-C3 69°; O1-C2-C3-C4 61°; C2-C3-C4-N5 -174° | 18.7

**C#CC[C@@H]1C[N@@]1CC(C)=O**

- 1: C2-C3-C4-C5 155°; C5-N6-C7-C8 159°; N6-C7-C8-C9 33° | 0.0
- 2: C2-C3-C4-C5 153°; C5-N6-C7-C8 -89°; N6-C7-C8-C9 -31° | 2.7
- 3: C2-C3-C4-C5 -88°; C5-N6-C7-C8 -89°; N6-C7-C8-C9 -28° | 2.8
- 4: C2-C3-C4-C5 -89°; C5-N6-C7-C8 157°; N6-C7-C8-C9 29° | 3.0

**S[C@@H]1C[C@@H]1/C=C/Br**

- 1: H8-S1-C2-C3 142°; C3-C4-C5-C6 147° | 0.0
- 2: H8-S1-C2-C3 144°; C3-C4-C5-C6 29° | 5.8
- 3: H8-S1-C2-C3 -75°; C3-C4-C5-C6 28° | 7.5
- 4: H8-S1-C2-C3 40°; C3-C4-C5-C6 -125° | 15.5

**S[C@@H]1C[C@@H]1/C=C\Br**

- 1: H8-S1-C2-C3 144°; C3-C4-C5-C6 145° | 0.0
- 2: H8-S1-C2-C3 -71°; C3-C4-C5-C6 146° | 2.6

**C[Si](C)(C)[C@@H]1C=CCC[C@@H]1CCO**

- 1: C1-Si2-C5-C6 -158°; C9-C10-C11-C12 171°; C10-C11-C12-O13 178°; C11-C12-O13-H35 59° | 0.0
- 2: C1-Si2-C5-C6 -42°; C9-C10-C11-C12 172°; C10-C11-C12-O13 -62°; C11-C12-O13-H35 180° | 0.4
- 3: C1-Si2-C5-C6 -43°; C9-C10-C11-C12 70°; C10-C11-C12-O13 61°; C11-C12-O13-H35 179° | 0.9
- 4: C1-Si2-C5-C6 -160°; C9-C10-C11-C12 72°; C10-C11-C12-O13 61°; C11-C12-O13-H35 63° | 1.2
- 5: C1-Si2-C5-C6 49°; C9-C10-C11-C12 56°; C10-C11-C12-O13 172°; C11-C12-O13-H35 176° | 3.5

**C=C(C)[C@@H]1O[C@H]1C=O**

- 1: C1-C2-C4-O5 -5°; O5-C6-C7-O8 -155° | 0.0
- 2: C1-C2-C4-O5 112°; O5-C6-C7-O8 -155° | 6.0